# Reaction enthalpies from bond strengths, calculated (isolated molecules, 298.15 K, bond dissociation enthalpies in kJ/mol, ±2 kJ/mol)

CC(C)CCCl + OO → O + CC(C)CC(O)Cl
Broken: H-C in CC(C)CCCl 406.1, O-O in OO 209.5
Formed: H-O in O 496.4, C-O in CC(C)CC(O)Cl 400.6
ΔH = 615.6 - 897.0 = -281.4 kJ/mol

C=CCC(O)=CC(=O)OC + Cl → C=CCC(O)=CC(=O)OCCl + [H][H]
Broken: C-H in C=CCC(O)=CC(=O)OC 415.9, Cl-H in Cl 431.1
Formed: C-Cl in C=CCC(O)=CC(=O)OCCl 344.6, H-H in [H][H] 435.4
ΔH = 847.0 - 780.0 = 67.0 kJ/mol